## Calculated bond dissociation enthalpy by substituent (isolated molecules, 298.15 K, ±0.5 kcal/mol)

substituent: molecule | product | bond dissociation enthalpy (kcal/mol)
silyl: C=CCC(C[SiH3])C(=O)O | C=CC[C](C[SiH3])C(=O)O + [H] | 87.5
dihydroxyboryl: C=CCC(CB(O)O)C(=O)O | C=CC[C](CB(O)O)C(=O)O + [H] | 87.8
benzyl: C=CCC(CCc1ccccc1)C(=O)O | C=CC[C](CCc1ccccc1)C(=O)O + [H] | 90.1
isopropenyl: C=CCC(CC(=C)C)C(=O)O | C=CC[C](CC(=C)C)C(=O)O + [H] | 90.2
H: C=CCC(C)C(=O)O | C=CC[C](C)C(=O)O + [H] | 90.4
formyl: C=CCC(CC=O)C(=O)O | C=CC[C](CC=O)C(=O)O + [H] | 91.7

vinyl: C=CCNC(=O)CO | C=C[CH]NC(=O)CO + [H] | 79.9
phenyl: O=C(CO)NCc1ccccc1 | O=C(CO)N[CH]c1ccccc1 + [H] | 83.1
nitro: O=C(CO)NC[N+](=O)[O-] | O=C(CO)N[CH][N+](=O)[O-] + [H] | 88.9
dimethylamino: CN(C)CNC(=O)CO | CN(C)[CH]NC(=O)CO + [H] | 93.0
methylsulfonyl: CS(=O)(=O)CNC(=O)CO | CS(=O)(=O)[CH]NC(=O)CO + [H] | 93.6
tert-butyl: CC(C)(C)CNC(=O)CO | CC(C)(C)[CH]NC(=O)CO + [H] | 95.1
acetamido: CC(=O)NCNC(=O)CO | CC(=O)N[CH]NC(=O)CO + [H] | 97.8
acetoxy: CC(=O)OCNC(=O)CO | CC(=O)O[CH]NC(=O)CO + [H] | 98.6